**Calculated conformers (isolated molecules, atoms numbered as in the SMILES, hydrogens last, ±0.004 eV)**

COC(=O)c1cc(C2CC2)on1

| conformer | shape | ΔE (eV) |
| --- | --- | --- |
| 1 | C1-O2-C3-O4 0°; O2-C3-C5-C6 180°; C6-C7-C8-C9 -1° | 0.000 |
| 2 | C1-O2-C3-O4 0°; O2-C3-C5-C6 180°; C6-C7-C8-C9 -34° | 0.002 |
| 3 | C1-O2-C3-O4 -1°; O2-C3-C5-C6 -5°; C6-C7-C8-C9 145° | 0.014 |
| 4 | C1-O2-C3-O4 0°; O2-C3-C5-C6 1°; C6-C7-C8-C9 2° | 0.052 |
| 5 | C1-O2-C3-O4 0°; O2-C3-C5-C6 -2°; C6-C7-C8-C9 -9° | 0.053 |

COc1ccc(C2CC2)cc1 ((4-methoxyphenyl)cyclopropane)

| conformer | shape | ΔE (eV) |
| --- | --- | --- |
| 1 | C1-O2-C3-C4 0°; C5-C6-C7-C8 -144° | 0.000 |
| 2 | C1-O2-C3-C4 -180°; C5-C6-C7-C8 -145° | 0.005 |
| 3 | C1-O2-C3-C4 179°; C5-C6-C7-C8 114° | 0.031 |

O=C[C@@H]1C[C@@H](Cl)CCC1=O

| conformer | shape | ΔE (eV) |
| --- | --- | --- |
| 1 | O1-C2-C3-C4 -3° | 0.000 |
| 2 | O1-C2-C3-C4 5° | 0.043 |
| 3 | O1-C2-C3-C4 -105° | 0.060 |
| 4 | O1-C2-C3-C4 115° | 0.078 |
| 5 | O1-C2-C3-C4 0° | 0.124 |